Conformers (computed, gas phase, atoms numbered as in the SMILES, hydrogens last, machine-learned potential, ±0.1 kcal/mol):

C=C[C@H]1CC[C@H](OC[C@]2(C)C[C@@](C)(C(F)(F)F)S2)CN1

conformer	shape	ΔE (kcal/mol)
1	C1-C2-C3-C4 119°; C5-C6-O7-C8 80°; C6-O7-C8-C9 177°; O7-C8-C9-C10 176°; C11-C12-C14-F15 47°; C2 on C3 equatorial; O7 on C6 equatorial	0.00
2	C1-C2-C3-C4 -141°; C5-C6-O7-C8 159°; C6-O7-C8-C9 152°; O7-C8-C9-C10 173°; C11-C12-C14-F15 47°; C2 on C3 axial; O7 on C6 axial	0.66
3	C1-C2-C3-C4 -133°; C5-C6-O7-C8 72°; C6-O7-C8-C9 134°; O7-C8-C9-C10 174°; C11-C12-C14-F15 47°; C2 on C3 equatorial; O7 on C6 equatorial	1.24
4	C1-C2-C3-C4 -134°; C5-C6-O7-C8 167°; C6-O7-C8-C9 -172°; O7-C8-C9-C10 175°; C11-C12-C14-F15 48°; C2 on C3 equatorial; O7 on C6 equatorial	1.46
5	C1-C2-C3-C4 -134°; C5-C6-O7-C8 164°; C6-O7-C8-C9 -167°; O7-C8-C9-C10 -61°; C11-C12-C14-F15 47°; C2 on C3 equatorial; O7 on C6 equatorial	1.58

C=C[C@H]1CC[C@H](OC[C@@]2(C)C[C@@](C)(C(F)(F)F)S2)CN1

conformer	shape	ΔE (kcal/mol)
1	C1-C2-C3-C4 -133°; C5-C6-O7-C8 168°; C6-O7-C8-C9 -163°; O7-C8-C9-C10 -62°; C11-C12-C14-F15 168°; C2 on C3 equatorial; O7 on C6 equatorial	0.00
2	C1-C2-C3-C4 -133°; C5-C6-O7-C8 159°; C6-O7-C8-C9 -109°; O7-C8-C9-C10 -177°; C11-C12-C14-F15 169°; C2 on C3 equatorial; O7 on C6 equatorial	1.77
3	C1-C2-C3-C4 2°; C5-C6-O7-C8 164°; C6-O7-C8-C9 -128°; O7-C8-C9-C10 -173°; C11-C12-C14-F15 48°; C2 on C3 equatorial; O7 on C6 equatorial	1.98
4	C1-C2-C3-C4 2°; C5-C6-O7-C8 171°; C6-O7-C8-C9 -68°; O7-C8-C9-C10 -45°; C11-C12-C14-F15 -72°; C2 on C3 equatorial; O7 on C6 equatorial	2.22
5	C1-C2-C3-C4 119°; C5-C6-O7-C8 70°; C6-O7-C8-C9 166°; O7-C8-C9-C10 59°; C11-C12-C14-F15 -72°; C2 on C3 axial; O7 on C6 axial	2.95

CS/C(=C/O)c1nnc(Sc2cocn2)nc1C

conformer	shape	ΔE (kcal/mol)
1	C1-S2-C3-C4 -103°; C3-C4-O5-H23 -8°; S2-C3-C6-N7 -163°; N8-C9-S10-C11 4°; C9-S10-C11-C12 -4°; hydrogen bond O5-H···N7 1.72 Å	0.00
2	C1-S2-C3-C4 -103°; C3-C4-O5-H23 -7°; S2-C3-C6-N7 -166°; N8-C9-S10-C11 9°; C9-S10-C11-C12 -105°; hydrogen bond O5-H···N7 1.71 Å	0.13
3	C1-S2-C3-C4 -104°; C3-C4-O5-H23 -8°; S2-C3-C6-N7 -162°; N8-C9-S10-C11 -3°; C9-S10-C11-C12 103°; hydrogen bond O5-H···N7 1.72 Å	0.36
4	C1-S2-C3-C4 -104°; C3-C4-O5-H23 -8°; S2-C3-C6-N7 -164°; N8-C9-S10-C11 180°; C9-S10-C11-C12 4°; hydrogen bond O5-H···N7 1.73 Å	1.53

CC(C)[C@H]1NC[C@H](C)CN1C(C)(C)C

conformer	shape	ΔE (kcal/mol)
1	C1-C2-C4-N5 56°; C9-N10-C11-C12 49°	0.00
2	C1-C2-C4-N5 71°; C9-N10-C11-C12 -70°; C2 on C4 axial; C8 on C7 axial; C11 on N10 equatorial	2.71
3	C1-C2-C4-N5 -58°; C9-N10-C11-C12 36°; C2 on C4 equatorial; C8 on C7 equatorial; C11 on N10 equatorial	3.37

CCO[C@H]1C[C@@](C(=O)N(C(=O)O)c2cc[nH]n2)(C(F)(F)F)O[C@H]1N

conformer	shape	ΔE (kcal/mol)
1	C1-C2-O3-C4 179°; C2-O3-C4-C5 164°; C5-C6-C7-O8 -98°; C6-C7-N9-C10 -177°; C7-N9-C10-O11 179°; hydrogen bond O12-H···O8 1.59 Å	0.00
2	C1-C2-O3-C4 -179°; C2-O3-C4-C5 80°; C5-C6-C7-O8 48°; C6-C7-N9-C10 -8°; C7-N9-C10-O11 108°	1.53
3	C1-C2-O3-C4 175°; C2-O3-C4-C5 72°; C5-C6-C7-O8 57°; C6-C7-N9-C10 56°; C7-N9-C10-O11 18°	3.62
4	C1-C2-O3-C4 177°; C2-O3-C4-C5 72°; C5-C6-C7-O8 -82°; C6-C7-N9-C10 -73°; C7-N9-C10-O11 -1°; hydrogen bond O12-H···N17 1.72 Å	4.26
5	C1-C2-O3-C4 -68°; C2-O3-C4-C5 99°; C5-C6-C7-O8 -82°; C6-C7-N9-C10 -73°; C7-N9-C10-O11 -1°; hydrogen bond O12-H···N17 1.72 Å	6.14

CCCNC(=O)OCOC

conformer	shape	ΔE (kcal/mol)
1	C1-C2-C3-N4 -63°; C2-C3-N4-C5 -82°; C3-N4-C5-O6 -7°; N4-C5-O7-C8 176°; C5-O7-C8-O9 -101°	0.00
2	C1-C2-C3-N4 -61°; C2-C3-N4-C5 -75°; C3-N4-C5-O6 171°; N4-C5-O7-C8 177°; C5-O7-C8-O9 -101°	1.20
3	C1-C2-C3-N4 -62°; C2-C3-N4-C5 -80°; C3-N4-C5-O6 -7°; N4-C5-O7-C8 179°; C5-O7-C8-O9 -178°	1.30
4	C1-C2-C3-N4 179°; C2-C3-N4-C5 -81°; C3-N4-C5-O6 -7°; N4-C5-O7-C8 178°; C5-O7-C8-O9 178°	1.32
5	C1-C2-C3-N4 62°; C2-C3-N4-C5 83°; C3-N4-C5-O6 5°; N4-C5-O7-C8 -178°; C5-O7-C8-O9 -179°	1.39